Conformers of CC(=O)NC/C=C\c1cccs1 (calculated, gas phase, atoms numbered as in the SMILES, hydrogens last, ±0.4 kJ/mol)

| conformer | shape | ΔE (kJ/mol) |
| --- | --- | --- |
| 1 | C1-C2-N4-C5 -176°; C2-N4-C5-C6 142°; N4-C5-C6-C7 -66°; C6-C7-C8-C9 -8° | 0.00 |
| 2 | C1-C2-N4-C5 175°; C2-N4-C5-C6 -84°; N4-C5-C6-C7 -137°; C6-C7-C8-C9 -35° | 0.22 |
| 3 | C1-C2-N4-C5 180°; C2-N4-C5-C6 -175°; N4-C5-C6-C7 -87°; C6-C7-C8-C9 21° | 1.36 |
| 4 | C1-C2-N4-C5 172°; C2-N4-C5-C6 -91°; N4-C5-C6-C7 -110°; C6-C7-C8-C9 39° | 4.43 |